## Heats of reaction (computed, isolated molecules, 298.15 K, ±0.6 kcal/mol)

{"reaction": "CSCC#CCC#N + OO = CS(=O)CC#CCC#N + O", "heat_of_reaction_kcal_per_mol": -52.5, "gibbs_energy_of_reaction_kcal_per_mol": -50.9}
{"reaction": "CSCN(C)C + OO = CN(C)CS(C)=O + O", "heat_of_reaction_kcal_per_mol": -50.7, "gibbs_energy_of_reaction_kcal_per_mol": -49.5}
{"reaction": "Cc1ccnc(O)c1 + ClCl = Cc1ccnc(O)c1Cl + Cl", "heat_of_reaction_kcal_per_mol": -27.6, "gibbs_energy_of_reaction_kcal_per_mol": -26.5}
{"reaction": "CC#CCC(C)=O + ClCl = CC#CC(Cl)C(C)=O + Cl", "heat_of_reaction_kcal_per_mol": -25.2, "gibbs_energy_of_reaction_kcal_per_mol": -25.0}
{"reaction": "CSC(C)(C)CN + OO = CS(=O)C(C)(C)CN + O", "heat_of_reaction_kcal_per_mol": -52.1, "gibbs_energy_of_reaction_kcal_per_mol": -50.3}
{"reaction": "NCCOC(=O)CS + C = CCOC(=O)CS + CN", "heat_of_reaction_kcal_per_mol": 4.8, "gibbs_energy_of_reaction_kcal_per_mol": 2.4}
{"reaction": "CC(=CB(O)O)[N+](=O)[O-] + Br = CC(C(Br)B(O)O)[N+](=O)[O-]", "heat_of_reaction_kcal_per_mol": -16.4, "gibbs_energy_of_reaction_kcal_per_mol": -5.3}
{"reaction": "C=CC(=C)[N+](=O)[O-] + Br = C=CC(CBr)[N+](=O)[O-]", "heat_of_reaction_kcal_per_mol": -14.9, "gibbs_energy_of_reaction_kcal_per_mol": -4.6}
{"reaction": "CSCOP(=O)(O)O + ClCl = CSC(Cl)OP(=O)(O)O + Cl", "heat_of_reaction_kcal_per_mol": -25.9, "gibbs_energy_of_reaction_kcal_per_mol": -26.1}
{"reaction": "O=CN1CCC(Br)C1 = O=CN1CC=CC1 + Br", "heat_of_reaction_kcal_per_mol": 15.9, "gibbs_energy_of_reaction_kcal_per_mol": 4.7}
{"reaction": "CSc1cnc(O)cn1 + O[N+](=O)[O-] = CSc1ncc(O)nc1[N+](=O)[O-] + O", "heat_of_reaction_kcal_per_mol": -25.0, "gibbs_energy_of_reaction_kcal_per_mol": -22.9}
{"reaction": "NCC1COC(CO)C1 + ClCl = NCC1(Cl)COC(CO)C1 + Cl", "heat_of_reaction_kcal_per_mol": -33.0, "gibbs_energy_of_reaction_kcal_per_mol": -31.9}